Dissociation curves, computed (isolated molecules, molecules kept rigid in the shapes that they have in contact, zero with the same shapes far apart, ±0.1 kcal/mol)

[SiH3][C@@H]1CS1 and C#N, S···H:

distance (Å)  energy (kcal/mol)
2.14          -1.9
2.34          -4.0
2.54          -4.5
2.74          -4.2
2.94          -3.7
3.24          -2.8
3.54          -2.0
4.04          -1.2
4.54          -0.7
5.54          -0.3
6.54          -0.1
8.54          0.0

C[O-] and c1ccsc1, O···H:

distance (Å)  energy (kcal/mol)
1.20          -9.1
1.40          -18.1
1.60          -20.1
1.80          -19.0
2.00          -16.9
2.30          -13.4
2.60          -10.4
3.10          -6.8
3.60          -4.6
4.60          -2.3
5.60          -1.2
7.60          -0.4

C1=CC1[C@@H]1CO1 and CN(C)C, C···C:

distance (Å)  energy (kcal/mol)
2.96          -2.5
3.16          -4.3
3.36          -4.7
3.56          -4.5
3.76          -4.0
4.06          -3.1
4.36          -2.4
4.86          -1.4
5.36          -0.9
6.36          -0.3
7.36          -0.1
9.36          0.0

CC(N)=O and S=C=S, C···S:

distance (Å)  energy (kcal/mol)
3.15          -1.3
3.35          -2.6
3.55          -2.9
3.75          -2.7
3.95          -2.4
4.25          -1.8
4.55          -1.4
5.05          -0.8
5.55          -0.5
6.55          -0.2
7.55          -0.1
9.55          0.0

C=CCC(=N)O and C, C···C:

distance (Å)  energy (kcal/mol)
3.14          -0.6
3.34          -1.5
3.54          -1.6
3.74          -1.5
3.94          -1.3
4.24          -1.0
4.54          -0.7
5.04          -0.4
5.54          -0.2
6.54          -0.1
7.54          0.0
9.54          0.0

C[SiH2]OCBr and c1ccccc1, Br···C:

distance (Å)  energy (kcal/mol)
3.69          -1.9
3.89          -3.4
4.09          -3.8
4.29          -3.6
4.49          -3.1
4.79          -2.5
5.09          -1.9
5.59          -1.2
6.09          -0.7
7.09          -0.3
8.09          -0.2
10.09         -0.1